Vibrations, computed (isolated molecules, harmonic):

CCCC#CCCN, C7H13N

Vibrational wavenumbers, cm⁻¹: 11, 58, 91, 140, 148, 229, 271, 300, 311, 366, 384, 487, 564, 687, 797, 854, 865, 876, 898, 926, 1018, 1053, 1102, 1119, 1128, 1161, 1177, 1256, 1261, 1296, 1356, 1371, 1379, 1391, 1400, 1419, 1479, 1484, 1496, 1500, 1505, 1514, 1667, 2308, 3032, 3036, 3038, 3042, 3052, 3075, 3078, 3086, 3103, 3113, 3121, 3492, 3576
Zero-point energy: 118.6 kcal/mol
Entropy at 298.15 K (vibrations below 60 cm^-1 counted as 60): 413.8 J/(mol K)
Rotational constants (GHz): 3.218, 0.992, 0.810

CCCC#CCCc1ccccc1, C13H16

Vibrational wavenumbers, cm⁻¹: 20, 34, 56, 79, 97, 137, 170, 236, 253, 288, 345, 350, 376, 410, 459, 498, 536, 587, 629, 689, 709, 760, 776, 801, 856, 871, 894, 908, 945, 959, 984, 1002, 1019, 1022, 1049, 1051, 1102, 1103, 1127, 1162, 1171, 1190, 1199, 1234, 1243, 1259, 1294, 1329, 1350, 1366, 1370, 1376, 1377, 1420, 1483, 1484, 1487, 1493, 1495, 1503, 1511, 1534, 1633, 1655, 2313, 3033, 3035, 3037, 3039, 3047, 3075, 3080, 3083, 3101, 3109, 3121, 3163, 3173, 3185, 3193, 3205
Zero-point energy: 158.4 kcal/mol
Entropy at 298.15 K (vibrations below 60 cm^-1 counted as 60): 478.7 J/(mol K)
Rotational constants (GHz): 0.991, 0.652, 0.458

CN(C)CC#CCC(C)(C)C, C10H19N

Vibrational wavenumbers, cm⁻¹: 12, 46, 56, 97, 111, 216, 247, 260, 265, 269, 274, 280, 312, 329, 375, 385, 396, 402, 407, 418, 502, 606, 757, 798, 843, 900, 932, 954, 955, 963, 977, 1053, 1064, 1069, 1070, 1123, 1142, 1190, 1194, 1196, 1242, 1284, 1310, 1323, 1352, 1358, 1361, 1402, 1403, 1429, 1441, 1465, 1473, 1481, 1485, 1488, 1492, 1493, 1502, 1508, 1512, 1512, 1522, 1524, 2295, 2962, 2968, 3023, 3024, 3024, 3030, 3047, 3066, 3075, 3077, 3090, 3097, 3100, 3101, 3107, 3110, 3115, 3120, 3123
Zero-point energy: 170.6 kcal/mol
Entropy at 298.15 K (vibrations below 60 cm^-1 counted as 60): 483.9 J/(mol K)
Rotational constants (GHz): 2.238, 0.450, 0.440